# Computed tautomeric equilibria (isolated molecules, 298.15 K, ±1 to 4 kJ/mol)

tautomer A,tautomer B,ΔH (A to B) (kJ/mol),ΔG (A to B) (kJ/mol)
CC(C(=O)c1cnc(C(F)(F)F)[nH]1)C1CCCC1SC(F)(F)F,CC(C(=O)c1c[nH]c(C(F)(F)F)n1)C1CCCC1SC(F)(F)F,1,3
CC(=C(O)c1cnc(C(F)(F)F)[nH]1)C1CCCC1SC(F)(F)F,CC(C(=O)c1c[nH]c(C(F)(F)F)n1)C1CCCC1SC(F)(F)F,-53,-50
CC(C(=O)C1C=NC(C(F)(F)F)=N1)C1CCCC1SC(F)(F)F,CC(C(=O)c1c[nH]c(C(F)(F)F)n1)C1CCCC1SC(F)(F)F,-97,-96
CC(=C(O)C1C=NC(C(F)(F)F)=N1)C1CCCC1SC(F)(F)F,CC(C(=O)c1c[nH]c(C(F)(F)F)n1)C1CCCC1SC(F)(F)F,-142,-140
CC(O)=NC(O)C(O)Cc1ccco1,CC(=O)NC(O)C(O)Cc1ccco1,-50,-53
C=C(O)NC(O)C(O)Cc1ccco1,CC(=O)NC(O)C(O)Cc1ccco1,-107,-110
C=C(O)NN1CCCO1,CC(=O)NN1CCCO1,-90,-93
CC(O)=NN1CCCO1,CC(=O)NN1CCCO1,-19,-21
OC(O)=CS,O=C(O)CS,-78,-80
OC(O)C=S,O=C(O)CS,-116,-118
CC(O)=NCNCS(C)(=O)=O,CC(=O)NCNCS(C)(=O)=O,-59,-60
C=C(O)NCNCS(C)(=O)=O,CC(=O)NCNCS(C)(=O)=O,-109,-114
CN(CS)C(O)=CBr,CN(CS)C(=O)CBr,-110,-111
COC=C(O)C=CCS,COCC(=O)C=CCS,-21,-22
C=C(O)NN1CC(Br)CC1=O,CC(=O)NN1CC(Br)CC1=O,-98,-101
CC(O)=NN1CC(Br)CC1=O,CC(=O)NN1CC(Br)CC1=O,-16,-21
C=C(O)NN1CC(Br)C=C1O,CC(=O)NN1CC(Br)CC1=O,-178,-183
CC(O)=NN1CC(Br)C=C1O,CC(=O)NN1CC(Br)CC1=O,-107,-110
N=C(O)Nc1ccco1,NC(=O)Nc1ccco1,-62,-61
N=C(O)N=C1CC=CO1,NC(=O)Nc1ccco1,-85,-87
NC(=O)N=C1CC=CO1,NC(=O)Nc1ccco1,-22,-22
NC(O)=Nc1ccco1,NC(=O)Nc1ccco1,-38,-40
CCCC(O)=CO,CCCC(O)C=O,-25,-24
CCCC(=O)CO,CCCC(O)C=O,17,18
CCC=C(O)CO,CCCC(O)C=O,-33,-32
OC=C1NC(O)=C1c1cccs1,O=CC1NC(=O)C1c1cccs1,-143,-142
O=C1NC(=CO)C1c1cccs1,O=CC1NC(=O)C1c1cccs1,-38,-34
O=CC1NC(O)=C1c1cccs1,O=CC1NC(=O)C1c1cccs1,-99,-99
O=CC1N=C(O)C1c1cccs1,O=CC1NC(=O)C1c1cccs1,-65,-65
COC(O)=C(C)CBr,COC(=O)C(C)CBr,-102,-100